## Heats of reaction, calculated (isolated molecules, 298.15 K, ±0.03 eV)

{"reaction": "COc1cccnc1OC(C)=O + ClCl (chlorine) -> CC(=O)Oc1ncccc1OCCl + Cl (hydrogen chloride)", "delta_h_ev": -1.291}
{"reaction": "COc1cccnc1OC(C)=O + O (water) -> CC(=O)O (acetic acid) + COc1cccnc1O", "delta_h_ev": -0.231}
{"reaction": "COc1ncccc1Br + O[N+](=O)[O-] (nitric acid) -> COc1nccc([N+](=O)[O-])c1Br + O (water)", "delta_h_ev": -0.951}
{"reaction": "COc1ncccc1Br + ClCl (chlorine) -> COc1nc(Cl)ccc1Br + Cl (hydrogen chloride)", "delta_h_ev": -1.308}
{"reaction": "COc1ncccc1C#N + O[N+](=O)[O-] (nitric acid) -> COc1nccc([N+](=O)[O-])c1C#N + O (water)", "delta_h_ev": -0.930}
{"reaction": "COc1ncccc1C#N + O[N+](=O)[O-] (nitric acid) -> COc1ncc([N+](=O)[O-])cc1C#N + O (water)", "delta_h_ev": -1.167}
{"reaction": "COc1ncccc1C(=O)O + O[N+](=O)[O-] (nitric acid) -> COc1ncc([N+](=O)[O-])cc1C(=O)O + O (water)", "delta_h_ev": -1.160}
{"reaction": "COc1ncccc1C(=O)O + ClCl (chlorine) -> COc1nccc(Cl)c1C(=O)O + Cl (hydrogen chloride)", "delta_h_ev": -1.027}
{"reaction": "COc1ncccc1C(C)(C)C + C (methane) -> CC (ethane) + COc1ncccc1C(C)C", "delta_h_ev": 0.118}
{"reaction": "COc1ncccc1C(C)(C)C + ClCl (chlorine) -> COc1nc(Cl)ccc1C(C)(C)C + Cl (hydrogen chloride)", "delta_h_ev": -1.344}
{"reaction": "COc1ncccc1C1CC1 + O[N+](=O)[O-] (nitric acid) -> COc1nc([N+](=O)[O-])ccc1C1CC1 + O (water)", "delta_h_ev": -1.300}
{"reaction": "COc1ncccc1C1CC1 + ClCl (chlorine) -> COc1ncc(Cl)cc1C1CC1 + Cl (hydrogen chloride)", "delta_h_ev": -1.234}
{"reaction": "COc1ncccc1Cl + ClCl (chlorine) -> COc1nccc(Cl)c1Cl + Cl (hydrogen chloride)", "delta_h_ev": -1.188}
{"reaction": "COc1ncccc1Cl + O[N+](=O)[O-] (nitric acid) -> COc1ncc([N+](=O)[O-])cc1Cl + O (water)", "delta_h_ev": -1.225}
{"reaction": "COc1ncccc1O + O[N+](=O)[O-] (nitric acid) -> COc1nc([N+](=O)[O-])ccc1O + O (water)", "delta_h_ev": -1.301}
{"reaction": "COc1ncccc1O + ClCl (chlorine) -> Oc1cccnc1OCCl + Cl (hydrogen chloride)", "delta_h_ev": -1.260}